## Calculated binding of pairs of molecules (gas phase, best geometry found, against the relaxed molecules far apart, ±0.004 eV)

pair                             interaction energy (eV)
C (methane) with N#N (nitrogen)  -0.018
CSN1CC1 with CS (methanethiol)   -0.202